# Computed conformers (isolated molecules, atoms numbered as in the SMILES, hydrogens last, ±0.4 kJ/mol)

## CCN1CC[C@@]23CCCCN[C@@H]2[C@@H](Cc2ccccc2)C[C@H]13

| conformer | shape | ΔE (kJ/mol) |
| --- | --- | --- |
| 1 | C1-C2-N3-C4 69°; C12-C13-C14-C15 -56°; C13-C14-C15-C16 105° | 0.00 |
| 2 | C1-C2-N3-C4 168°; C12-C13-C14-C15 -56°; C13-C14-C15-C16 -72° | 3.10 |
| 3 | C1-C2-N3-C4 69°; C12-C13-C14-C15 64°; C13-C14-C15-C16 88° | 5.25 |
| 4 | C1-C2-N3-C4 68°; C12-C13-C14-C15 -173°; C13-C14-C15-C16 -111° | 6.55 |

## CCN1CC[C@@]23CCCCN[C@@H]2[C@H](Cc2ccccc2)C[C@@H]13

| conformer | shape | ΔE (kJ/mol) |
| --- | --- | --- |
| 1 | C1-C2-N3-C4 -67°; C12-C13-C14-C15 179°; C13-C14-C15-C16 -72° | 0.00 |
| 2 | C1-C2-N3-C4 -68°; C12-C13-C14-C15 60°; C13-C14-C15-C16 76° | 4.76 |
| 3 | C1-C2-N3-C4 -68°; C12-C13-C14-C15 174°; C13-C14-C15-C16 99° | 9.87 |
| 4 | C1-C2-N3-C4 -173°; C12-C13-C14-C15 63°; C13-C14-C15-C16 81° | 10.38 |
| 5 | C1-C2-N3-C4 -175°; C12-C13-C14-C15 173°; C13-C14-C15-C16 97° | 13.97 |